**Calculated proton affinities of N#CC1CCN(C#N)C(=O)C1 (isolated molecules, 298.15 K, ±0.5 kcal/mol)**

ion formed	atom	proton affinity (kcal/mol)
N#CC1CCN(C#[NH+])C(=O)C1	N	194.3
N#CC1CCN(C#N)C(=[OH+])C1	O	193.2
N#CN1CCC(C#[NH+])CC1=O	N	179.2